Enthalpies of isomers (calculated, gas phase, 298.15 K, machine-learned potential, ±1.8 kJ/mol)

C4H6FNO:

isomer,ΔH relative to the lowest isomer listed (kJ/mol)
CC(=O)[C@@H]1N[C@H]1F,0
F[N@@]1C[C@@H]1[C@@H]1CO1,312
O=C[C@@H]1N[C@H]1CF,39
O=C[C@@H]1C[N@@]1CF,51
FCC1=NOCC1,82
CC(=O)[C@@H]1C[N@@]1F,190

C9H22N2Si:

isomer,ΔH relative to the lowest isomer listed (kJ/mol)
C[Si](C)(C)[C@@]1(N)CCCCCN1,8
C[Si](C)(C)[C@H]1CC[C@H](NN)CC1,50
CN[C@@H]1C[C@H]([Si](C)(C)C)C[C@H]1N,0
C[C@@H]1CC[C@H](NN)[C@H]1[Si](C)(C)C,59
CN(C)CN(C)/C=C/[Si](C)(C)C,86